Electron affinities of radicals, computed (gas phase, 298.15 K, ±2 kJ/mol)

radical: anion, electron affinity (kJ/mol)
CC(=O)C=C([O])C1CO1: CC(=O)C=C([O-])C1CO1, 296